Vibrations, calculated (isolated molecules, harmonic):

**C[S@@](=O)[C@H](N)C(=O)NCB(O)O, C4H11BN2O4S**

Frequencies (harmonic, cm-1): 42, 53, 77, 106, 125, 176, 188, 197, 230, 268, 272, 284, 333, 341, 382, 417, 440, 492, 574, 598, 648, 679, 708, 752, 784, 805, 829, 854, 880, 947, 969, 978, 1034, 1056, 1077, 1138, 1149, 1217, 1245, 1280, 1292, 1321, 1326, 1399, 1423, 1460, 1460, 1470, 1472, 1621, 1636, 1713, 3008, 3050, 3058, 3126, 3157, 3168, 3429, 3499, 3619, 3627, 3849
Zero-point energy: 112.7 kcal/mol
Entropy at 298.15 K (vibrations below 60 cm^-1 counted as 60): 484.3 J/(mol K)
Rotational constants (GHz): 1.566, 0.444, 0.383

**NC(=O)[C@@H]1C[C@@H]2CCO[C@H]2[C@@]1(F)Nc1cn[nH]c1, C11H15FN4O2**

Frequencies (harmonic, cm-1): 30, 52, 62, 66, 86, 119, 158, 160, 186, 241, 279, 308, 312, 342, 368, 440, 465, 478, 481, 537, 540, 595, 601, 612, 639, 645, 683, 695, 712, 739, 787, 820, 840, 853, 891, 906, 934, 941, 944, 974, 992, 1005, 1022, 1035, 1063, 1068, 1096, 1137, 1150, 1156, 1160, 1193, 1197, 1213, 1220, 1231, 1238, 1280, 1299, 1306, 1313, 1338, 1359, 1370, 1378, 1389, 1409, 1411, 1415, 1433, 1488, 1503, 1508, 1513, 1530, 1621, 1638, 1773, 2988, 3034, 3057, 3062, 3071, 3080, 3103, 3126, 3128, 3264, 3271, 3544, 3570, 3686, 3699
Zero-point energy: 169.6 kcal/mol
Entropy at 298.15 K (vibrations below 60 cm^-1 counted as 60): 527.1 J/(mol K)
Rotational constants (GHz): 0.667, 0.334, 0.266

**COC(=O)c1ccc(CS[C@@H]2CNCc3nccnc32)c(C)c1, C17H19N3O2S**

Frequencies (harmonic, cm-1): 16, 27, 34, 48, 55, 89, 93, 115, 137, 145, 154, 163, 182, 192, 212, 250, 304, 310, 322, 328, 337, 381, 388, 394, 447, 455, 462, 500, 505, 523, 532, 556, 608, 632, 650, 699, 718, 748, 772, 790, 796, 807, 811, 822, 871, 876, 898, 904, 924, 936, 944, 985, 990, 998, 1014, 1026, 1043, 1064, 1081, 1098, 1124, 1140, 1172, 1176, 1182, 1186, 1190, 1207, 1210, 1226, 1232, 1247, 1268, 1271, 1274, 1305, 1328, 1334, 1342, 1352, 1370, 1387, 1415, 1434, 1438, 1476, 1478, 1479, 1490, 1493, 1494, 1496, 1497, 1505, 1508, 1540, 1586, 1609, 1623, 1658, 1776, 3030, 3034, 3035, 3041, 3065, 3071, 3101, 3109, 3111, 3131, 3143, 3147, 3175, 3178, 3179, 3192, 3202, 3211, 3515
Zero-point energy: 213.5 kcal/mol
Entropy at 298.15 K (vibrations below 60 cm^-1 counted as 60): 632.7 J/(mol K)
Rotational constants (GHz): 0.418, 0.122, 0.115

**CCO[C@@H]1c2cnn(C(F)(F)F)c2SC[C@@H]1NOB(O)O, C9H13BF3N3O4S**

Frequencies (harmonic, cm-1): 19, 30, 37, 42, 56, 66, 70, 84, 124, 134, 164, 192, 205, 230, 243, 257, 279, 310, 312, 332, 368, 402, 418, 436, 476, 482, 500, 518, 538, 547, 559, 586, 622, 663, 666, 673, 701, 775, 781, 814, 832, 848, 886, 898, 902, 942, 968, 997, 1006, 1031, 1039, 1093, 1113, 1119, 1141, 1145, 1157, 1171, 1191, 1199, 1224, 1234, 1273, 1276, 1303, 1310, 1325, 1352, 1358, 1380, 1407, 1417, 1420, 1440, 1444, 1461, 1470, 1478, 1494, 1510, 1516, 1535, 1586, 2995, 3023, 3042, 3050, 3070, 3078, 3132, 3135, 3140, 3242, 3504, 3883, 3887
Zero-point energy: 156.9 kcal/mol
Entropy at 298.15 K (vibrations below 60 cm^-1 counted as 60): 625.2 J/(mol K)
Rotational constants (GHz): 0.405, 0.166, 0.134